Heats of reaction (calculated, isolated molecules, 298.15 K, from a machine-learned potential, ±0.6 kcal/mol)

| reaction | type | reaction enthalpy (kcal/mol) | Gibbs energy of reaction (kcal/mol) |
| --- | --- | --- | --- |
| COC(O)C(=O)OCF + ClCl → COC(O)C(=O)OC(F)Cl + Cl | chlorination of a saturated carbon | -27.9 | -27.2 |
| COC(O)C(=O)OCN + C → COC(C)O + NCOC=O | exchange of groups with methane | 4.8 | 2.7 |
| COC(O)C(=O)OCN(C)C → COC(=O)C(=O)OCN(C)C + [H][H] | loss of hydrogen from the alcohol | 8.8 | 0.0 |
| COC(O)C(=O)OCO + ClCl → O=C(OCO)C(O)OCCl + Cl | chlorination of a saturated carbon | -28.6 | -28.2 |
| COC(O)C(=O)OCOC(C)=O + O → CC(=O)OCO + COC(O)C(=O)O | hydrolysis of the C(=O)-O bond | -1.5 | -2.9 |
| COC(O)C(=O)OCS + O → COC(O)C(=O)O + OCS | hydrolysis of the C(=O)-O bond | 3.4 | 1.7 |
| COC(O)C(=O)OCSC + O → COC(O)C(=O)O + CSCO | hydrolysis of the C(=O)-O bond | 2.1 | 0.5 |
| COC(O)C(=O)OCc1ccccc1 + C → CC(=O)OCc1ccccc1 + COCO | exchange of groups with methane | 3.1 | -0.2 |
| COCOC(=O)C(O)C(=O)O → COCOC(=O)C(=O)C(=O)O + [H][H] | loss of hydrogen from the alcohol | 29.3 | 19.8 |
| COCOC(=O)C(O)C(C)(C)C + C → CC(O)C(C)(C)C + COCOC=O | exchange of groups with methane | 9.9 | 7.1 |
| COCOC(=O)C(O)C=O + ClCl → COCOC(=O)C(O)(Cl)C=O + Cl | chlorination of a saturated carbon | -28.5 | -27.6 |
| COCOC(=O)C(O)CN + ClCl → NCC(O)C(=O)OCOCCl + Cl | chlorination of a saturated carbon | -32.5 | -30.9 |